Calculated forces (±0.2 kcal/mol/Å), one bond to hydrogen stretched or pressed. Atoms in the order of the SMILES, hydrogens last

molecule                              bond    relaxed length (Å)  length (Å)  force on H, away from its neighbour (kcal/mol/Å)  energy above the relaxed shape (kcal/mol)
O=C(O)c1cc(=O)[nH]c(=O)[nH]1          N8–H14  1.008               1.311       -130.9                                            26.8
C=C(CO/C=C/Cl)C(=O)O                  C1–H11  1.079               0.950       156.4                                             8.9
C#Cc1ccccn1                           C1–H9   1.062               1.168       -73.1                                             4.3
C(=C\[C@H]1C[C@@H]1c1cccs1)/c1ccncc1  C3–H19  1.081               0.995       90.1                                              3.6